**Bonds broken and formed, calculated (isolated molecules, 298.15 K, bond dissociation enthalpies in kJ/mol, ±2 kJ/mol)**

C=CCNCS(C)(=O)=O + [H][H] (hydrogen) -> C=CC (propene) + CS(=O)(=O)CN; broken C-N in C=CCNCS(C)(=O)=O 291.9, H-H in [H][H] (hydrogen) 435.4; formed C-H in C=CC (propene) 365.6, N-H in CS(=O)(=O)CN 427.3; ΔH 727.3 - 792.9 = -65.6 kJ/mol